**Geometry (calculated, isolated molecules, Å, at the energy minimum)**

O=C(Nc1ccccc1)c1[nH]ncc1S(=O)(=O)c1ccc[nH]1, C14H12N4O3S

34
C14H12N4O3S
H -2.82 3.02 0.38
H 0.92 0.84 0.15
C -0.23 -2.12 0.82
S 0.26 0.04 2.59
H -1.98 1.56 4.07
C 3.06 -0.16 -2.92
H -2.08 -4.13 2.69
H 2.73 -0.03 -0.80
H 4.03 -0.63 -2.81
C 1.29 0.71 -4.29
N -1.10 -2.26 2.87
H -0.41 1.52 -3.25
C -0.32 -1.49 2.05
C 0.55 1.05 -3.16
O 0.27 -0.00 4.02
C -0.97 -3.32 0.93
N 0.42 1.07 -0.70
C -0.95 1.19 2.12
C -1.90 1.73 3.01
N -2.34 2.51 1.10
C -1.26 1.73 0.88
C -1.49 -3.38 2.21
N -2.74 2.54 2.38
H 0.89 0.92 -5.27
O -1.51 2.09 -1.41
H 3.10 -0.15 -5.06
C 2.54 0.11 -4.18
C 1.08 0.78 -1.90
H -1.11 -4.06 0.16
C 2.34 0.17 -1.78
H -1.25 -2.05 3.84
C -0.79 1.64 -0.53
H 0.30 -1.76 -0.04
O 1.46 0.32 1.85

Rotational constants (GHz): 0.391, 0.200, 0.161

F[C@@H]1CCC[C@@H]2CC[C@@]23CCC[C@@H]13, C12H19F

32
C12H19F
C -2.26 -0.04 -1.13
C -1.32 -1.13 -0.66
H 1.45 3.04 0.43
H 0.06 -1.04 2.07
F -1.62 -2.26 -1.42
C 0.00 1.36 0.80
H -3.05 1.89 -0.71
C 0.15 -0.79 -0.84
C 0.70 0.05 0.31
H 0.50 -3.06 1.05
C -2.29 1.23 -0.28
C 0.95 -0.97 1.44
H -2.00 0.21 -2.16
H -0.51 2.08 -1.17
H -1.53 -1.40 0.38
H 0.27 -0.28 -1.80
H 1.81 2.05 1.85
H 2.00 1.16 -1.08
H -3.26 -0.47 -1.15
H 2.03 -1.75 -1.20
C 1.22 -2.31 0.73
H 2.92 0.47 0.27
H -1.17 3.01 0.16
H -2.64 0.99 0.73
C -0.97 1.99 -0.18
H 0.68 -2.87 -1.33
C 1.96 0.89 -0.02
H -0.49 1.25 1.77
H 2.21 -2.70 0.96
C 1.39 2.04 0.85
C 1.06 -2.02 -0.77
H 1.77 -0.65 2.08

Rotational constants (GHz): 1.002, 0.890, 0.551

F[C@@H]1CCC[C@H]2CC[C@@]23CCC[C@H]13, C12H19F

32
C12H19F
F 0.12 -2.60 -0.35
H -1.76 1.77 -1.72
H -2.98 0.28 1.23
H 2.98 1.81 -0.29
C -1.75 0.68 -1.64
H -0.24 0.33 2.49
H 3.24 -0.54 -0.02
H -1.84 1.61 1.36
H 0.41 2.42 -1.24
H -2.64 0.27 -2.13
H -0.32 -2.19 2.66
H -1.46 -2.24 1.34
C -1.42 0.18 -0.23
H 0.21 0.62 -2.81
C 0.06 0.35 -0.56
H 0.76 2.14 0.46
C -1.93 0.54 1.14
H 2.31 -0.87 -1.49
C 2.34 -0.28 -0.57
C -1.10 -0.26 2.18
C -0.36 0.10 -2.04
C 0.55 -1.81 0.73
H -1.57 -0.90 -0.32
H -0.44 -0.96 -2.28
C 0.80 1.69 -0.53
H 2.47 1.44 -1.92
H 1.22 0.08 1.16
C 2.25 1.25 -0.88
C -0.62 -1.67 1.75
C 1.06 -0.48 0.23
H -1.70 -0.40 3.08
H 1.36 -2.37 1.19

Rotational constants (GHz): 1.011, 0.834, 0.679